Calculated isomers (gas phase, 298.15 K):

**C5H9FS (±0.7 kJ/mol)**

isomer,ΔH relative to the lowest isomer listed (kJ/mol)
CS/C(C)=C/CF,7.1
CS/C(C)=C\CF,0.0

**C14H16N2O2S3 (±1.3 kJ/mol)**

isomer,ΔH relative to the lowest isomer listed (kJ/mol)
NC(CO)(CO)Sc1cc(S)cc(/C=C/c2nccs2)c1,0.6
NC(CO)(CO)Sc1cc(S)cc(/C=C\c2nccs2)c1,0.0

**C13H15ClO (±1 kJ/mol)**

isomer,ΔH relative to the lowest isomer listed (kJ/mol)
C=C[C@@H](CCl)O/C=C/Cc1ccccc1,3.3
C=C[C@@H](CCl)O/C=C\Cc1ccccc1,0.0

**C17H29N3O2S2 (±4 kJ/mol)**

isomer,ΔH relative to the lowest isomer listed (kJ/mol)
C=CN1CN[C@@H]2[C@@H]1CCN([C@H](C)S[C@H]1CCCCS1)[C@H]2C(=O)OC,139.8
CS[C@@H]1C[C@@H]2CCCC[C@@H](CCc3ncc[nH]3)[C@H]2[C@H](S(N)(=O)=O)C1,0.0

**C9H7ClN4O3 (±3 kJ/mol)**

isomer,ΔH relative to the lowest isomer listed (kJ/mol)
O=[N+]([O-])c1cccc(CNc2nc(Cl)no2)c1,213.9
O=C(Oc1ccccc1)[C@@H](Cl)n1nnc(O)n1,0.0

**C4H6O3 (±0.7 kJ/mol)**

isomer,ΔH relative to the lowest isomer listed (kJ/mol)
CC(=O)[C@@H]1O[C@H]1O,9.7
CC(=O)[C@@H]1O[C@@H]1O,0.0

**C10H18S (±0.9 kJ/mol)**

isomer,ΔH relative to the lowest isomer listed (kJ/mol)
C=C[C@@H]1CCSC[C@@H]1C(C)C,6.3
C=C[C@@H]1CCSC[C@H]1C(C)C,0.0

**C11H11FO3 (±1 kJ/mol)**

isomer,ΔH relative to the lowest isomer listed (kJ/mol)
CO[C@@H]1COC(=O)[C@@H]1c1ccc(F)cc1,1.2
CO[C@@H]1COC(=O)[C@H]1c1ccc(F)cc1,0.0